Reaction energies (calculated, isolated molecules, 298.15 K, from a machine-learned potential, ±2 kJ/mol)

reaction: type, reaction enthalpy (kJ/mol), Gibbs energy of reaction (kJ/mol)
O=CC1CCCNCC1 + [H][H] ⇌ OCC1CCCNCC1: reverse of the loss of hydrogen from the alcohol, -69, -32
CC1CCCOC1 + CO ⇌ OCC1CCCOC1 + C: reverse of the exchange of groups with methane, -20, -9
OCC1(Cl)CCCS1 + Cl ⇌ OCC1CCCS1 + ClCl: reverse of the chlorination of a saturated carbon, 131, 128
OCC1CNC(NO)C1Cl + Cl ⇌ OCC1CNC(NO)C1 + ClCl: reverse of the chlorination of a saturated carbon, 114, 116